Electron affinities of radicals (computed, gas phase, 298.15 K, ±0.03 eV):

radical: anion; electron affinity (eV)
CC([NH])(C#N)[Si](C)(C)C: CC([NH-])(C#N)[Si](C)(C)C; 1.584
CC(=O)[CH]C=Cc1cccc(CC(C)=O)c1: CC(=O)[CH-]C=Cc1cccc(CC(C)=O)c1; 2.173
CC(=O)[CH]c1cccc(C=CCC(C)=O)c1: CC(=O)[CH-]c1cccc(C=CCC(C)=O)c1; 2.368
[CH2]C(=O)Cc1cccc(C=CCC(C)=O)c1: [CH2-]C(=O)Cc1cccc(C=CCC(C)=O)c1; 2.453
[CH2]C(=O)CC=Cc1cccc(CC(C)=O)c1: [CH2-]C(=O)CC=Cc1cccc(CC(C)=O)c1; 2.475
[O]C(=O)c1cocc1C1CC1: O=C([O-])c1cocc1C1CC1; 3.639